Computed geometry and vibrations (gas phase, Å, at the energy minimum):

O=C(/C=C(\O)CF)CC(F)F, C6H7F3O2:

18
O=C(/C=C(\O)CF)CC(F)F C6H7F3O2
O -0.73 -1.01 -1.12
F 1.85 -2.69 -0.10
C -0.25 -0.63 -0.04
F 0.37 3.44 0.76
O -0.87 1.43 -1.85
C -0.16 3.17 -0.47
C -0.03 0.76 0.25
H 0.40 1.07 1.19
H -0.01 -3.33 -0.38
F 0.75 -3.87 1.38
C 0.07 -1.65 1.02
H -0.85 -1.89 1.55
C -0.35 1.70 -0.67
H -1.13 3.68 -0.56
H -0.95 0.44 -1.89
H 0.51 3.56 -1.24
H 0.79 -1.27 1.74
C 0.61 -2.92 0.41

Harmonic vibrations (cm^-1): 12, 56, 88, 105, 141, 167, 182, 279, 318, 392, 464, 493, 539, 548, 570, 637, 765, 808, 908, 934, 941, 970, 1045, 1063, 1105, 1117, 1152, 1170, 1232, 1246, 1269, 1336, 1382, 1402, 1417, 1446, 1462, 1483, 1499, 1655, 1698, 3066, 3066, 3119, 3126, 3143, 3196, 3248
Zero-point energy: 3.562 eV
Entropy at 298.15 K (vibrations below 60 cm^-1 counted as 60): 437.9 J/(mol K)
Rotational constants (GHz): 2.407, 0.445, 0.407

O=C(/C=C(\O)CF)CC1CCC1, C9H13FO2:

25
O=C(/C=C(\O)CF)CC1CCC1 C9H13FO2
H 1.81 -0.03 1.47
H -0.67 0.16 -2.50
C 1.60 2.11 1.84
C -0.62 -0.70 -1.85
H -1.31 -2.86 -4.13
H -0.68 -2.74 -0.69
H 1.10 2.95 1.36
H -2.86 -2.40 -3.40
C 0.02 -0.61 -0.55
H 2.67 2.29 1.84
C 0.02 0.76 2.41
H -0.13 1.50 -0.34
C -1.83 -2.08 -3.57
O -1.14 -2.99 -1.53
F -1.84 -0.93 -4.32
C 0.61 0.72 -0.15
C 0.92 1.76 3.18
O 0.08 -1.58 0.21
C -1.15 -1.87 -2.26
C 1.08 0.77 1.28
H -0.90 1.24 2.07
H -0.22 -0.19 2.87
H 0.43 2.56 3.73
H 1.44 0.92 -0.84
H 1.60 1.24 3.85

Harmonic vibrations (cm^-1): 24, 52, 84, 96, 123, 152, 169, 184, 266, 304, 362, 421, 474, 527, 543, 618, 632, 734, 773, 804, 808, 889, 914, 935, 938, 938, 959, 968, 991, 1046, 1056, 1112, 1119, 1136, 1160, 1202, 1219, 1227, 1258, 1259, 1267, 1270, 1280, 1296, 1343, 1384, 1406, 1433, 1454, 1476, 1484, 1491, 1500, 1518, 1661, 1706, 3018, 3048, 3050, 3054, 3064, 3069, 3080, 3112, 3116, 3125, 3136, 3192, 3240
Zero-point energy: 5.688 eV
Entropy at 298.15 K (vibrations below 60 cm^-1 counted as 60): 459.5 J/(mol K)
Rotational constants (GHz): 2.513, 0.354, 0.325

O=C(/C=C(\O)CF)CCl, C5H6ClFO2:

15
O=C(/C=C(\O)CF)CCl C5H6ClFO2
H 0.54 0.61 1.16
O 0.05 -1.76 -1.12
H 2.29 -2.23 0.14
C 1.43 -1.96 0.75
C 0.14 0.15 0.27
C 0.49 -1.12 -0.05
C -0.78 0.86 -0.58
H 0.91 -2.87 1.07
H -0.56 -1.13 -1.58
H -2.26 2.18 0.17
H -1.31 2.82 -1.17
Cl -0.26 3.14 0.91
O -1.27 0.35 -1.60
C -1.26 2.25 -0.25
F 1.86 -1.29 1.87

Harmonic vibrations (cm^-1): 13, 89, 104, 125, 166, 218, 283, 434, 453, 525, 541, 608, 641, 816, 822, 930, 936, 956, 958, 1045, 1119, 1172, 1201, 1269, 1270, 1292, 1380, 1418, 1457, 1480, 1498, 1649, 1692, 3064, 3093, 3117, 3163, 3188, 3268
Zero-point energy: 2.942 eV
Entropy at 298.15 K (vibrations below 60 cm^-1 counted as 60): 404.4 J/(mol K)
Rotational constants (GHz): 1.935, 0.793, 0.569

O=C(/C=C(\O)CF)CO, C5H7FO3:

16
O=C(/C=C(\O)CF)CO C5H7FO3
O 2.80 -1.93 -0.66
C 1.45 -1.87 -0.32
C -2.29 1.42 0.54
H -2.74 1.99 -0.27
H -2.30 2.03 1.45
H 3.09 -1.01 -0.75
O 1.76 0.47 -0.45
C -0.42 -0.21 0.11
F -3.05 0.29 0.77
H 1.27 -2.35 0.64
O -0.15 2.14 -0.03
H 0.84 -2.39 -1.06
C -0.89 1.06 0.19
H 0.76 1.82 -0.24
H -1.09 -1.03 0.31
C 0.96 -0.44 -0.23

Harmonic vibrations (cm^-1): 75, 91, 131, 138, 174, 230, 338, 399, 403, 486, 527, 546, 616, 753, 807, 897, 925, 962, 1022, 1047, 1115, 1119, 1167, 1236, 1260, 1269, 1314, 1384, 1419, 1464, 1479, 1497, 1500, 1662, 1705, 3014, 3044, 3066, 3118, 3239, 3300, 3732
Zero-point energy: 3.327 eV
Entropy at 298.15 K (vibrations below 60 cm^-1 counted as 60): 395.7 J/(mol K)
Rotational constants (GHz): 3.622, 0.804, 0.663

O=C(/C=C(\O)CF)C[N+](=O)[O-], C5H6FNO4:

17
O=C(/C=C(\O)CF)C[N+](=O)[O-] C5H6FNO4
C 1.20 1.93 -0.38
H -2.55 -2.34 0.28
O 0.32 2.64 1.63
H -0.39 -0.96 -2.11
H -0.13 -0.00 1.18
N 1.25 2.06 1.09
C 0.48 0.66 -0.83
C -0.15 -0.21 0.12
O 0.48 0.46 -2.05
H -1.05 -3.28 0.43
F -1.39 -1.92 1.87
H 2.22 1.89 -0.75
H 0.67 2.79 -0.78
C -0.79 -1.32 -0.33
C -1.49 -2.29 0.56
O -0.88 -1.66 -1.60
O 2.20 1.55 1.67

Harmonic vibrations (cm^-1): 14, 42, 89, 94, 116, 166, 188, 280, 397, 448, 461, 530, 535, 584, 637, 709, 785, 800, 921, 940, 960, 976, 1003, 1045, 1123, 1197, 1220, 1262, 1270, 1332, 1381, 1411, 1419, 1450, 1484, 1497, 1614, 1653, 1693, 3065, 3113, 3118, 3187, 3226, 3250
Zero-point energy: 3.266 eV
Entropy at 298.15 K (vibrations below 60 cm^-1 counted as 60): 434.1 J/(mol K)
Rotational constants (GHz): 1.557, 0.705, 0.526

O=C(/C=C(/O)CF)Cc1ccncc1, C10H10FNO2:

24
O=C(/C=C(/O)CF)Cc1ccncc1 C10H10FNO2
F -0.01 -4.44 -1.41
O -0.83 -1.56 1.34
H -2.23 1.04 0.93
H 1.53 -3.55 -2.07
N -1.12 3.56 -1.01
H -0.18 -3.79 0.50
C 0.12 -0.86 1.01
C 1.05 -1.24 -0.04
H 1.88 -0.59 -0.29
C -0.16 1.58 0.74
C -1.52 1.71 0.47
H -2.99 2.82 -0.62
H -0.21 0.50 2.59
C 0.34 0.49 1.66
H 1.40 0.64 1.86
C 0.71 2.46 0.10
C 0.92 -2.39 -0.73
H 0.84 4.12 -1.25
C 0.19 3.43 -0.75
H 1.78 2.41 0.27
H -1.17 -2.94 -0.69
C -1.94 2.70 -0.40
C -0.20 -3.39 -0.51
O 1.80 -2.71 -1.68

Harmonic vibrations (cm^-1): 19, 25, 27, 84, 160, 166, 183, 210, 307, 320, 369, 384, 400, 485, 507, 536, 575, 586, 662, 679, 728, 771, 818, 834, 842, 880, 887, 947, 966, 982, 1005, 1008, 1030, 1048, 1092, 1094, 1118, 1206, 1231, 1244, 1247, 1264, 1271, 1304, 1356, 1373, 1375, 1446, 1456, 1478, 1482, 1530, 1611, 1645, 1661, 1735, 3064, 3106, 3128, 3164, 3170, 3174, 3189, 3195, 3202, 3760
Zero-point energy: 5.071 eV
Entropy at 298.15 K (vibrations below 60 cm^-1 counted as 60): 470.1 J/(mol K)
Rotational constants (GHz): 1.367, 0.320, 0.308